# Electron affinities of radicals (calculated, isolated molecules, 298.15 K, ±0.5 kcal/mol)

| radical | anion | electron affinity (kcal/mol) |
| --- | --- | --- |
| [NH]Cc1cccc2ccc(C(=O)O)cc12 | [NH-]Cc1cccc2ccc(C(=O)O)cc12 | 33.3 |
| N[C](CCO)C(=O)NCO | N[C-](CCO)C(=O)NCO | 37.2 |
| CS(=O)(=O)[CH]NC[N+](=O)[O-] | CS(=O)(=O)[CH-]NC[N+](=O)[O-] | 47.4 |
| [CH2]C(=O)OC(COC)Cc1ccc(Cl)cc1 | [CH2-]C(=O)OC(COC)Cc1ccc(Cl)cc1 | 47.5 |
| C=CCS(=O)(=O)N[CH]C(=O)O | C=CCS(=O)(=O)N[CH-]C(=O)O | 51.6 |
| NC(CC[O])C(=O)NCO | NC(CC[O-])C(=O)NCO | 59.0 |
| C=C[CH]S(=O)(=O)NCC(=O)O | C=C[CH-]S(=O)(=O)NCC(=O)O | 59.1 |
| NC(CCO)C(=O)NC[O] | NC(CCO)C(=O)NC[O-] | 60.3 |
| [NH]c1cncnn1 | [NH-]c1cncnn1 | 61.7 |
| [CH2]S(=O)(=O)CNC[N+](=O)[O-] | [CH2-]S(=O)(=O)CNC[N+](=O)[O-] | 63.0 |
| C#CCC(=O)[N]c1cccc(SC)c1 | C#CCC(=O)[N-]c1cccc(SC)c1 | 68.3 |
| [CH2]S(=O)(=O)CC(=O)CC#N | [CH2-]S(=O)(=O)CC(=O)CC#N | 68.7 |
| CS(=O)(=O)CC(=O)[CH]C#N | CS(=O)(=O)CC(=O)[CH-]C#N | 80.1 |
| NC(CCO)C(=O)[N]CO | NC(CCO)C(=O)[N-]CO | 83.7 |
| CS(=O)(=O)[CH]C(=O)CC#N | CS(=O)(=O)[CH-]C(=O)CC#N | 86.2 |
| [C]#CCC(=O)Nc1cccc(SC)c1 | [C-]#CCC(=O)Nc1cccc(SC)c1 | 86.4 |
| NCc1cccc2ccc(C([O])=O)cc12 | NCc1cccc2ccc(C(=O)[O-])cc12 | 87.0 |
| C=CCS(=O)(=O)[N]CC(=O)O | C=CCS(=O)(=O)[N-]CC(=O)O | 89.2 |
| C=CCS(=O)(=O)NCC([O])=O | C=CCS(=O)(=O)NCC(=O)[O-] | 99.4 |